**Reaction enthalpies from bond strengths, calculated (gas phase, 298.15 K, bond dissociation enthalpies in kcal/mol, ±0.5 kcal/mol)**

CC(=O)N1CCCOC1Br + ClCl -> Cl + CC(=O)N1CCC(Cl)OC1Br: ΔH -29.1 kcal/mol
  broken: H-C in CC(=O)N1CCCOC1Br 100.4, Cl-Cl in ClCl 57.8
  formed: H-Cl in Cl 103.0, C-Cl in CC(=O)N1CCC(Cl)OC1Br 84.3